# Effects of one substituent (calculated, isolated molecules)

## Length of the C-C bond

substituent	molecule	length of the C-C bond (Å)
fluoro	CC(C)CCF	1.509
acetoxy	CC(=O)OCCC(C)C	1.510
nitro	CC(C)CC[N+](=O)[O-]	1.519
propargyl	C#CCCCC(C)C	1.521
trifluoromethyl	CC(C)CCC(F)(F)F	1.522
methoxymethyl	COCCCC(C)C	1.523
H	CCC(C)C	1.523
dimethylamino	CC(C)CCN(C)C	1.523
methyl	CCCC(C)C	1.523
hydroxymethyl	CC(C)CCCO	1.523
cyclopropyl	CC(C)CCC1CC1	1.524
isopropyl	CC(C)CCC(C)C	1.524
vinyl	C=CCCC(C)C	1.531
phenyl	CC(C)CCc1ccccc1	1.532
4-cyanophenyl	CC(C)CCc1ccc(C#N)cc1	1.533

## Length of the C:O bond

substituent	molecule	length of the C:O bond (Å)
tert-butyl	CC(C)(C)c1cc(S)on1	1.340
mercapto	Sc1cc(S)on1	1.340
isopropyl	CC(C)c1cc(S)on1	1.340
ethyl	CCc1cc(S)on1	1.341
acetamido	CC(=O)Nc1cc(S)on1	1.341
cyclopropyl	Sc1cc(C2CC2)no1	1.342
hydroxy	Oc1cc(S)on1	1.342
bromo	Sc1cc(Br)no1	1.343
chloro	Sc1cc(Cl)no1	1.343
vinyl	C=Cc1cc(S)on1	1.343
aminomethyl	NCc1cc(S)on1	1.343
trifluoromethyl	FC(F)(F)c1cc(S)on1	1.344
hydroxymethyl	OCc1cc(S)on1	1.344
fluoro	Fc1cc(S)on1	1.344
cyano	N#Cc1cc(S)on1	1.345
methylsulfonyl	CS(=O)(=O)c1cc(S)on1	1.346
methoxycarbonyl	COC(=O)c1cc(S)on1	1.347
carbamoyl	NC(=O)c1cc(S)on1	1.348
acetyl	CC(=O)c1cc(S)on1	1.349
carboxy	O=C(O)c1cc(S)on1	1.350

## Length of the C=O bond

substituent	molecule	length of the C=O bond (Å)
cyano	N#CCC(=O)CC#N	1.201
acetoxy	CC(=O)OCC(=O)CC#N	1.201
nitro	N#CCC(=O)C[N+](=O)[O-]	1.203
trifluoromethyl	N#CCC(=O)CC(F)(F)F	1.203
acetamido	CC(=O)NCC(=O)CC#N	1.204
chloro	N#CCC(=O)CCl	1.204
methoxycarbonyl	COC(=O)CC(=O)CC#N	1.204
formyl	N#CCC(=O)CC=O	1.205
dimethylamino	CN(C)CC(=O)CC#N	1.205
H	CC(=O)CC#N	1.206
carboxymethyl	N#CCC(=O)CCC(=O)O	1.206
4-methylphenyl	Cc1ccc(CC(=O)CC#N)cc1	1.206
aminomethyl	N#CCC(=O)CCN	1.206
phenyl	N#CCC(=O)Cc1ccccc1	1.206
allyl	C=CCCC(=O)CC#N	1.206
hydroxy	N#CCC(=O)CO	1.208
methylthio	CSCC(=O)CC#N	1.208
dihydroxyboryl	N#CCC(=O)CB(O)O	1.213